Calculated proton affinities (gas phase, 298.15 K, from a machine-learned potential, ±0.03 eV)

**CS(=O)(=O)c1cccc2cc(C=O)[nH]c12**

ion formed: atom | proton affinity (eV)
CS(=O)(=O)c1cccc2cc(C=[OH+])[nH]c12: O | 8.915
CS(=O)(=[OH+])c1cccc2cc(C=O)[nH]c12: O | 8.498

**CS(=O)(=O)c1cccc2cc(F)[nH]c12**

CS(=O)(=[OH+])c1cccc2cc(F)[nH]c12: O | 8.513

**CS(=O)(=O)c1cccc2cc(N)[nH]c12**

CS(=O)(=O)c1cccc2cc([NH3+])[nH]c12: N | 8.782
CS(=O)(=[OH+])c1cccc2cc(N)[nH]c12: O | 8.749

**CS(=O)(=O)c1cccc2cc([N+](=O)[O-])[nH]c12**

CS(=O)(=[OH+])c1cccc2cc([N+](=O)[O-])[nH]c12: O | 8.313

**CSc1cc2cccc(-c3ccccc3)c2[nH]1**

C[SH+]c1cc2cccc(-c3ccccc3)c2[nH]1: S | 8.624

**CSc1cc2cccc(Br)c2[nH]1**

C[SH+]c1cc2cccc(Br)c2[nH]1: S | 8.518

**CSc1cc2cccc(C(C)=O)c2[nH]1**

CSc1cc2cccc(C(C)=[OH+])c2[nH]1: O | 9.201
C[SH+]c1cc2cccc(C(C)=O)c2[nH]1: S | 8.690

**CSc1cc2cccc(C3CC3)c2[nH]1**

C[SH+]c1cc2cccc(C3CC3)c2[nH]1: S | 8.632

**CSc1cc2cccc(C=O)c2[nH]1**

CSc1cc2cccc(C=[OH+])c2[nH]1: O | 9.069
C[SH+]c1cc2cccc(C=O)c2[nH]1: S | 8.587

**CSc1cc2cccc(CN)c2[nH]1**

CSc1cc2cccc(C[NH3+])c2[nH]1: N | 9.534
C[SH+]c1cc2cccc(CN)c2[nH]1: S | 8.829

**CSc1cc2cccc(Cc3ccccc3)c2[nH]1**

C[SH+]c1cc2cccc(Cc3ccccc3)c2[nH]1: S | 8.708

**CSc1cc2cccc(F)c2[nH]1**

C[SH+]c1cc2cccc(F)c2[nH]1: S | 8.493